# Bond lengths and angles, calculated (isolated molecules, atoms numbered as in the SMILES, hydrogens last)

## CCOC(=N)CN

bond	length (Å)
C1-C2	1.508
C2-O3	1.425
O3-C4	1.355
C4=N5	1.267
C4-C6	1.510
C6-N7	1.446
C1-H8	1.089
C1-H9	1.088
C1-H10	1.088
C2-H11	1.093
C2-H12	1.093
N5-H13	1.015
C6-H14	1.091
C6-H15	1.091
N7-H16	1.012
N7-H17	1.012

angle	value (degrees)
C1-C2-O3	107.5
C2-O3-C4	117.2
O3-C4-N5	128.3
O3-C4-C6	109.7
N5-C4-C6	122.0
C4-C6-N7	115.9

## CCOC(=N)COC

bond	length (Å)
C1-C2	1.507
C2-O3	1.434
O3-C4	1.344
C4=N5	1.264
C4-C6	1.504
C6-O7	1.401
O7-C8	1.410
C1-H9	1.089
C1-H10	1.088
C1-H11	1.088
C2-H12	1.089
C2-H13	1.089
N5-H14	1.016
C6-H15	1.096
C6-H16	1.096
C8-H17	1.085
C8-H18	1.093
C8-H19	1.093

angle	value (degrees)
C1-C2-O3	107.2
C2-O3-C4	115.4
O3-C4-N5	123.0
O3-C4-C6	109.6
N5-C4-C6	127.4
C4-C6-O7	109.0
C6-O7-C8	111.5

## CCOC(=N)COc1ccccc1

bond	length (Å)
C1-C2	1.507
C2-O3	1.435
O3-C4	1.342
C4=N5	1.263
C4-C6	1.505
C6-O7	1.407
O7-C8	1.365
C8:C9	1.395
C9:C10	1.384
C10:C11	1.394
C11:C12	1.386
C12:C13	1.395
C13:C8	1.391
C1-H14	1.089
C1-H15	1.088
C1-H16	1.088
C2-H17	1.089
C2-H18	1.089
N5-H19	1.015
C6-H20	1.093
C6-H21	1.093
C9-H22	1.080
C10-H23	1.081
C11-H24	1.080
C12-H25	1.081
C13-H26	1.079

angle	value (degrees)
C1-C2-O3	107.2
C2-O3-C4	115.4
O3-C4-N5	123.1
O3-C4-C6	109.0
N5-C4-C6	128.0
C4-C6-O7	108.1
C6-O7-C8	117.2
O7-C8-C9	115.5
O7-C8-C13	124.2
C9-C8-C13	120.3
C8-C9-C10	119.8
C9-C10-C11	120.5
C10-C11-C12	119.3
C11-C12-C13	120.9

## CCOC(=N)CP(C)C

bond	length (Å)
C1-C2	1.507
C2-O3	1.434
O3-C4	1.346
C4=N5	1.273
C4-C6	1.495
C6-P7	1.862
P7-C8	1.835
P7-C9	1.835
C1-H10	1.088
C1-H11	1.089
C1-H12	1.088
C2-H13	1.090
C2-H14	1.089
N5-H15	1.014
C6-H16	1.090
C6-H17	1.089
C8-H18	1.091
C8-H19	1.090
C8-H20	1.090
C9-H21	1.089
C9-H22	1.090
C9-H23	1.090

angle	value (degrees)
C1-C2-O3	107.0
C2-O3-C4	115.9
O3-C4-N5	120.9
O3-C4-C6	110.9
N5-C4-C6	128.2
C4-C6-P7	115.3
C6-P7-C8	100.6
C6-P7-C9	101.4
C8-P7-C9	98.9